## Reaction enthalpies from bond strengths (computed, isolated molecules, 298.15 K, bond dissociation enthalpies in kcal/mol, ±0.5 kcal/mol)

O=COCCC1CO1 + CCl (chloromethane) → COC=O (methyl formate) + ClCCC1CO1: ΔH 0.5 kcal/mol
  broken: O-C in O=COCCC1CO1 92.2, C-Cl in CCl (chloromethane) 83.6
  formed: O-C in COC=O (methyl formate) 90.2, C-Cl in ClCCC1CO1 85.1

CCCC(=O)CCl + OO (hydrogen peroxide) → O=C(CO)CCl + CCO (ethanol): ΔH -49.8 kcal/mol
  broken: C-C in CCCC(=O)CCl 82.9, O-O in OO (hydrogen peroxide) 50.1
  formed: C-O in O=C(CO)CCl 88.9, C-O in CCO (ethanol) 93.9

O=NCC[SiH3] + O (water) → O=NC(O)C[SiH3] + [H][H] (hydrogen): ΔH 14.2 kcal/mol
  broken: C-H in O=NCC[SiH3] 68.5, O-H in O (water) 118.6
  formed: C-O in O=NC(O)C[SiH3] 68.8, H-H in [H][H] (hydrogen) 104.1

CN(C=CN)CCN + CCl (chloromethane) → CCN(C)C=CN + NCCl: ΔH -4.7 kcal/mol
  broken: C-C in CN(C=CN)CCN 76.3, C-Cl in CCl (chloromethane) 83.6
  formed: C-C in CCN(C)C=CN 82.7, C-Cl in NCCl 81.9

COC1C=CC1 + OO (hydrogen peroxide) → COC1CC=C1O + O (water): ΔH -69.9 kcal/mol
  broken: C-H in COC1C=CC1 111.7, O-O in OO (hydrogen peroxide) 50.1
  formed: C-O in COC1CC=C1O 113.1, H-O in O (water) 118.6